# Conformers (computed, gas phase, atoms numbered as in the SMILES, hydrogens last, ±0.004 eV)

## C1CNC[C@@H]2COCC[C@@H]2NC1

conformer: shape, ΔE (eV)
1: C4 on C5 axial; N11 on C10 equatorial, 0.000
2: C4 on C5 equatorial; N11 on C10 axial, 0.117
3: C4 on C5 equatorial; N11 on C10 axial, 0.229
4: hydrogen bond N11-H···N3 2.28 Å, 0.316
5: C4 on C5 equatorial; N11 on C10 axial, 0.319

## O=C(O)CC/C(CC(=O)O)=N/O

1: O1-C2-O3-H13 0°; O1-C2-C4-C5 -24°; C2-C4-C5-C6 -68°; C4-C5-C6-C7 177°; C5-C6-C7-C8 84°, 0.000
2: O1-C2-O3-H13 0°; O1-C2-C4-C5 -4°; C2-C4-C5-C6 179°; C4-C5-C6-C7 175°; C5-C6-C7-C8 -89°, 0.020
3: O1-C2-O3-H13 0°; O1-C2-C4-C5 6°; C2-C4-C5-C6 -175°; C4-C5-C6-C7 69°; C5-C6-C7-C8 -108°, 0.036
4: O1-C2-O3-H13 1°; O1-C2-C4-C5 14°; C2-C4-C5-C6 -174°; C4-C5-C6-C7 64°; C5-C6-C7-C8 -97°; hydrogen bond O10-H···O12 1.84 Å, 0.040
5: O1-C2-O3-H13 0°; O1-C2-C4-C5 -3°; C2-C4-C5-C6 -65°; C4-C5-C6-C7 117°; C5-C6-C7-C8 91°, 0.074

## O=C(O)CC/C(CC(=O)O)=N\O

1: O1-C2-O3-H13 0°; O1-C2-C4-C5 3°; C2-C4-C5-C6 68°; C4-C5-C6-C7 -111°; C5-C6-C7-C8 -64°, 0.000
2: O1-C2-O3-H13 0°; O1-C2-C4-C5 4°; C2-C4-C5-C6 -179°; C4-C5-C6-C7 113°; C5-C6-C7-C8 -62°, 0.040
3: O1-C2-O3-H13 0°; O1-C2-C4-C5 -4°; C2-C4-C5-C6 -68°; C4-C5-C6-C7 110°; C5-C6-C7-C8 76°, 0.063
4: O1-C2-O3-H13 0°; O1-C2-C4-C5 4°; C2-C4-C5-C6 -177°; C4-C5-C6-C7 102°; C5-C6-C7-C8 67°, 0.089
5: O1-C2-O3-H13 -2°; O1-C2-C4-C5 -117°; C2-C4-C5-C6 63°; C4-C5-C6-C7 -99°; C5-C6-C7-C8 -65°, 0.109

## C#CC/C=C\CO

1: C2-C3-C4-C5 126°; C4-C5-C6-O7 -122°; C5-C6-O7-H15 55°, 0.000
2: C2-C3-C4-C5 -124°; C4-C5-C6-O7 119°; C5-C6-O7-H15 -54°, 0.000
3: C2-C3-C4-C5 114°; C4-C5-C6-O7 121°; C5-C6-O7-H15 -54°, 0.012
4: C2-C3-C4-C5 112°; C4-C5-C6-O7 124°; C5-C6-O7-H15 169°, 0.050

## COCc1cccc(P(=O)(O)O)c1

1: C1-O2-C3-C4 68°; O2-C3-C4-C5 54°; C7-C8-P9-O10 1°; C8-P9-O11-H22 -103°; C8-P9-O12-H23 180°, 0.000
2: C1-O2-C3-C4 -69°; O2-C3-C4-C5 -46°; C7-C8-P9-O10 3°; C8-P9-O11-H22 -102°; C8-P9-O12-H23 175°, 0.001
3: C1-O2-C3-C4 180°; O2-C3-C4-C5 8°; C7-C8-P9-O10 179°; C8-P9-O11-H22 -178°; C8-P9-O12-H23 102°, 0.007
4: C1-O2-C3-C4 178°; O2-C3-C4-C5 -26°; C7-C8-P9-O10 -5°; C8-P9-O11-H22 -174°; C8-P9-O12-H23 100°, 0.019
5: C1-O2-C3-C4 -179°; O2-C3-C4-C5 74°; C7-C8-P9-O10 -175°; C8-P9-O11-H22 -100°; C8-P9-O12-H23 175°, 0.029

## CC(C)[C@@H]1C[C@@H](Cc2ccccc2)CCC1=O

1: C1-C2-C4-C5 53°; C5-C6-C7-C8 -64°; C6-C7-C8-C9 105°, 0.000
2: C1-C2-C4-C5 -50°; C5-C6-C7-C8 -173°; C6-C7-C8-C9 -105°, 0.018
3: C1-C2-C4-C5 -172°; C5-C6-C7-C8 -58°; C6-C7-C8-C9 102°, 0.019
4: C1-C2-C4-C5 -72°; C5-C6-C7-C8 -179°; C6-C7-C8-C9 75°, 0.025